**Electron affinities of radicals, computed (gas phase, 298.15 K, from a machine-learned potential, ±0.6 kcal/mol)**

radical,anion,electron affinity (kcal/mol)
CC[N]c1cccc(S)c1,CC[N-]c1cccc(S)c1,43.6
[CH2]C(=O)NN1CC(C)CC1=O,[CH2-]C(=O)NN1CC(C)CC1=O,45.5
CC(=O)NN1CC(C)[CH]C1=O,CC(=O)NN1CC(C)[CH-]C1=O,47.8
Cc1ccc(C=CC(=O)[CH]C(C)(C)C)cc1,Cc1ccc(C=CC(=O)[CH-]C(C)(C)C)cc1,49.7
CC(C)C1=CC=C(c2ccccc2)[N]1,CC(C)c1ccc(-c2ccccc2)[n-]1,51.7
CCNc1cccc([S])c1,CCNc1cccc([S-])c1,52.0
[CH2]C(=O)Oc1cccc(C#N)c1Br,[CH2-]C(=O)Oc1cccc(C#N)c1Br,57.7
CC(=O)[N]N1CC(C)CC1=O,CC(=O)[N-]N1CC(C)CC1=O,58.6
C#C[C](C[N+](=O)[O-])C(=O)NCC(C)C,C#C[C-](C[N+](=O)[O-])C(=O)NCC(C)C,59.4
COCC(Cl)CC([NH])=O,COCC(Cl)CC([NH-])=O,74.5
C#CC(C[N+](=O)[O-])C(=O)[N]CC(C)C,C#CC(C[N+](=O)[O-])C(=O)[N-]CC(C)C,77.2
O=CC1=N[N]C(c2ccccc2)=C1,O=Cc1cc(-c2ccccc2)[n-]n1,82.3
[C]#CC(C[N+](=O)[O-])C(=O)NCC(C)C,[C-]#CC(C[N+](=O)[O-])C(=O)NCC(C)C,89.7